# Enthalpies of isomers, computed (gas phase, 298.15 K)

## C14H24F2S (±1.1 kJ/mol)

{"isomer": "CS[C@H]1C[C@@H](C)C[C@]2(C(C)(C)C)[C@H]1[C@@H]2C(F)F", "enthalpy_above_the_lowest_of_these_kj_per_mol": 0.0}
{"isomer": "CS[C@H]1C[C@H](C)C[C@@]2(C(C)(C)C)[C@@H]1[C@@H]2C(F)F", "enthalpy_above_the_lowest_of_these_kj_per_mol": 3.0}
{"isomer": "CS[C@H]1C[C@@H](C)C[C@]2(C(C)(C)C)[C@@H]1[C@H]2C(F)F", "enthalpy_above_the_lowest_of_these_kj_per_mol": 183.2}
{"isomer": "CS[C@H]1C[C@H](C)C[C@]2(C(C)(C)C)[C@@H]1[C@H]2C(F)F", "enthalpy_above_the_lowest_of_these_kj_per_mol": 187.5}

## C14H25N5O2S (±1.3 kJ/mol)

{"isomer": "C[C@H](CS(=O)(=O)N[C@H]1CCCNNC1)[C@@H]1CCc2[nH]cnc21", "enthalpy_above_the_lowest_of_these_kj_per_mol": 0.0}
{"isomer": "C[C@H](CS(=O)(=O)N[C@@H]1CCCNNC1)[C@@H]1CCc2[nH]cnc21", "enthalpy_above_the_lowest_of_these_kj_per_mol": 2.6}
{"isomer": "C[C@H](CS(=O)(=O)N[C@H]1CCCNNC1)[C@H]1CCc2[nH]cnc21", "enthalpy_above_the_lowest_of_these_kj_per_mol": 7.1}
{"isomer": "C[C@H](CS(=O)(=O)N[C@@H]1CCCNNC1)[C@H]1CCc2[nH]cnc21", "enthalpy_above_the_lowest_of_these_kj_per_mol": 8.2}

## C9H16O (±0.8 kJ/mol)

{"isomer": "OC[C@H]1CC[C@H](C2CC2)C1", "enthalpy_above_the_lowest_of_these_kj_per_mol": 0.0}
{"isomer": "OC[C@H]1CC[C@@H](C2CC2)C1", "enthalpy_above_the_lowest_of_these_kj_per_mol": 0.8}

## C11H15NO2 (±3 kJ/mol)

{"isomer": "CC[C@H](N)C(=O)OCc1ccccc1", "enthalpy_above_the_lowest_of_these_kj_per_mol": 0.0}
{"isomer": "COC(=O)CNCCc1ccccc1", "enthalpy_above_the_lowest_of_these_kj_per_mol": 36.8}
{"isomer": "C[C@]1(CCO)Cc2cccnc2CO1", "enthalpy_above_the_lowest_of_these_kj_per_mol": 48.9}
{"isomer": "C=CCC[C@](N)(O)Oc1ccccc1", "enthalpy_above_the_lowest_of_these_kj_per_mol": 80.8}

## C9H14N4OS (±1 kJ/mol)

{"isomer": "C1N[C@H]2CC[C@H]2C[C@@H]1COc1nnns1", "enthalpy_above_the_lowest_of_these_kj_per_mol": 0.0}
{"isomer": "C1N[C@H]2CC[C@H]2C[C@H]1COc1nnns1", "enthalpy_above_the_lowest_of_these_kj_per_mol": 0.8}
{"isomer": "C1N[C@H]2CC[C@@H]2C[C@@H]1COc1nnns1", "enthalpy_above_the_lowest_of_these_kj_per_mol": 27.1}
{"isomer": "C1N[C@H]2CC[C@@H]2C[C@H]1COc1nnns1", "enthalpy_above_the_lowest_of_these_kj_per_mol": 31.2}

## C9H14O3 (±0.9 kJ/mol)

{"isomer": "CC#C[C@H](O)[C@H](O)CCC(C)=O", "enthalpy_above_the_lowest_of_these_kj_per_mol": 0.0}
{"isomer": "CC#C[C@H](O)[C@@H](O)CCC(C)=O", "enthalpy_above_the_lowest_of_these_kj_per_mol": 3.9}

## C16H22O (±1.1 kJ/mol)

{"isomer": "COc1ccc([C@H]2CC[C@@H](C3CCC3)C2)cc1", "enthalpy_above_the_lowest_of_these_kj_per_mol": 0.0}
{"isomer": "COc1ccc([C@H]2CC[C@H](C3CCC3)C2)cc1", "enthalpy_above_the_lowest_of_these_kj_per_mol": 0.2}

## C13H17NO (±1 kJ/mol)

{"isomer": "COc1ccc(/C=C/C=N/C(C)C)cc1", "enthalpy_above_the_lowest_of_these_kj_per_mol": 0.0}
{"isomer": "COc1ccc(/C=C\\C=N\\C(C)C)cc1", "enthalpy_above_the_lowest_of_these_kj_per_mol": 13.5}
{"isomer": "COc1ccc(/C=C/C=N\\C(C)C)cc1", "enthalpy_above_the_lowest_of_these_kj_per_mol": 15.1}
{"isomer": "COc1ccc(/C=C\\C=N/C(C)C)cc1", "enthalpy_above_the_lowest_of_these_kj_per_mol": 28.0}